Computed enthalpies of isomers (isolated molecules, 298.15 K)

C8H12ClN5OS (±1.1 kJ/mol)

{"isomer": "OC[C@]1(/N=C\\c2c[nH]nn2)NC[C@H](Cl)[C@H]1S", "enthalpy_above_the_lowest_of_these_kj_per_mol": 26.9}
{"isomer": "OC[C@]1(/N=C/c2c[nH]nn2)NC[C@H](Cl)[C@@H]1S", "enthalpy_above_the_lowest_of_these_kj_per_mol": 5.2}
{"isomer": "OC[C@]1(/N=C/c2c[nH]nn2)NC[C@@H](Cl)[C@H]1S", "enthalpy_above_the_lowest_of_these_kj_per_mol": 5.1}
{"isomer": "OC[C@]1(/N=C/c2c[nH]nn2)NC[C@H](Cl)[C@H]1S", "enthalpy_above_the_lowest_of_these_kj_per_mol": 0.0}

C14H21NO2S (±1.2 kJ/mol)

{"isomer": "CN(C)[C@H]1CCCC[C@H]1S(=O)(=O)c1ccccc1", "enthalpy_above_the_lowest_of_these_kj_per_mol": 7.7}
{"isomer": "CN(C)[C@H]1CCCC[C@@H]1S(=O)(=O)c1ccccc1", "enthalpy_above_the_lowest_of_these_kj_per_mol": 0.0}

C5H7NO3 (±0.8 kJ/mol)

{"isomer": "CC(=O)/N=C\\OC(C)=O", "enthalpy_above_the_lowest_of_these_kj_per_mol": 1.7}
{"isomer": "CC(=O)/N=C/OC(C)=O", "enthalpy_above_the_lowest_of_these_kj_per_mol": 0.0}

C6H11NO2S (±1.9 kJ/mol)

{"isomer": "COC(=O)C/C=N/CSC", "enthalpy_above_the_lowest_of_these_kj_per_mol": 20.4}
{"isomer": "CS(=O)(=O)CCCCC#N", "enthalpy_above_the_lowest_of_these_kj_per_mol": 0.0}

C4H5N5O2 (±2 kJ/mol)

{"isomer": "NNc1cc([N+](=O)[O-])cnn1", "enthalpy_above_the_lowest_of_these_kj_per_mol": 561.8}
{"isomer": "CNc1nnncc1[N+](=O)[O-]", "enthalpy_above_the_lowest_of_these_kj_per_mol": 548.2}
{"isomer": "CC(=O)c1nnn(/C=N/O)n1", "enthalpy_above_the_lowest_of_these_kj_per_mol": 424.3}
{"isomer": "O=C(C/C=N\\O)n1ncnn1", "enthalpy_above_the_lowest_of_these_kj_per_mol": 403.1}
{"isomer": "CC(=O)O/N=C/n1ncnn1", "enthalpy_above_the_lowest_of_these_kj_per_mol": 399.6}
{"isomer": "CC(=O)n1nnnc1/C=N\\O", "enthalpy_above_the_lowest_of_these_kj_per_mol": 387.9}
{"isomer": "NNc1nncc(C(=O)O)n1", "enthalpy_above_the_lowest_of_these_kj_per_mol": 239.7}
{"isomer": "CC(=O)Nc1nnnn1C=O", "enthalpy_above_the_lowest_of_these_kj_per_mol": 204.4}
{"isomer": "CC(=O)n1nnnc1C(N)=O", "enthalpy_above_the_lowest_of_these_kj_per_mol": 185.2}
{"isomer": "CC(=O)NC(=O)n1ncnn1", "enthalpy_above_the_lowest_of_these_kj_per_mol": 170.6}
{"isomer": "NNc1ncnc(C(=O)O)n1", "enthalpy_above_the_lowest_of_these_kj_per_mol": 116.2}
{"isomer": "NC(=O)c1n[nH]c(C(N)=O)n1", "enthalpy_above_the_lowest_of_these_kj_per_mol": 0.0}

C18H21NO3S (±1.4 kJ/mol)

{"isomer": "CC(=O)[C@H]1SCN[C@]2(C(=O)[C@H]3CCc4ccccc4C3)OC[C@@H]12", "enthalpy_above_the_lowest_of_these_kj_per_mol": 60.6}
{"isomer": "CC(=O)[C@H]1SCN[C@]2(C(=O)[C@@H]3CCc4ccccc4C3)OC[C@@H]12", "enthalpy_above_the_lowest_of_these_kj_per_mol": 59.9}
{"isomer": "CC(=O)[C@H]1SCN[C@@]2(C(=O)[C@H]3CCc4ccccc4C3)OC[C@H]12", "enthalpy_above_the_lowest_of_these_kj_per_mol": 52.4}
{"isomer": "CC(=O)[C@H]1SCN[C@@]2(C(=O)[C@H]3CCc4ccccc4C3)OC[C@@H]12", "enthalpy_above_the_lowest_of_these_kj_per_mol": 0.0}

C6H10O2 (±1.5 kJ/mol)

{"isomer": "CC[C@H]1O[C@@H]1[C@H]1CO1", "enthalpy_above_the_lowest_of_these_kj_per_mol": 169.1}
{"isomer": "C#CCC[C@H](O)CO", "enthalpy_above_the_lowest_of_these_kj_per_mol": 126.4}
{"isomer": "C=CCCOCC=O", "enthalpy_above_the_lowest_of_these_kj_per_mol": 92.1}
{"isomer": "C=C(C)/C=C/C(O)O", "enthalpy_above_the_lowest_of_these_kj_per_mol": 27.1}
{"isomer": "CO[C@H]1CCCC1=O", "enthalpy_above_the_lowest_of_these_kj_per_mol": 0.0}

C7H9NO (±0.8 kJ/mol)

{"isomer": "N#C/C=C/C=C\\CCO", "enthalpy_above_the_lowest_of_these_kj_per_mol": 5.5}
{"isomer": "N#C/C=C\\C=C/CCO", "enthalpy_above_the_lowest_of_these_kj_per_mol": 3.2}
{"isomer": "N#C/C=C/C=C/CCO", "enthalpy_above_the_lowest_of_these_kj_per_mol": 0.8}
{"isomer": "N#C/C=C\\C=C\\CCO", "enthalpy_above_the_lowest_of_these_kj_per_mol": 0.0}